Reaction enthalpies from bond strengths (calculated, isolated molecules, 298.15 K, bond dissociation enthalpies in kcal/mol, from a machine-learned potential, ±0.5 kcal/mol)

C=CP(=O)(OC)OC + chlorine, ClCl -> C=CP(=O)(OC)OCCl + hydrogen chloride, Cl
Broken: C-H in C=CP(=O)(OC)OC 99.0, Cl-Cl in chlorine, ClCl 57.8
Formed: C-Cl in C=CP(=O)(OC)OCCl 83.4, H-Cl in hydrogen chloride, Cl 103.0
ΔH = 156.8 - 186.4 = -29.6 kcal/mol

COC(=O)CC=O + methane, C -> CC(=O)CC=O + methanol, CO
Broken: C-O in COC(=O)CC=O 100.6, C-H in methane, C 104.7
Formed: C-C in CC(=O)CC=O 85.0, O-H in methanol, CO 104.7
ΔH = 205.3 - 189.7 = 15.6 kcal/mol

CCC(C)C(F)(F)F + ammonia, N -> CCC(N)C(F)(F)F + methane, C
Broken: C-C in CCC(C)C(F)(F)F 90.8, N-H in ammonia, N 107.2
Formed: C-N in CCC(N)C(F)(F)F 88.3, C-H in methane, C 104.7
ΔH = 198.0 - 193.0 = 5.0 kcal/mol